Calculated geometry (isolated molecules, Å, at the energy minimum)

15
C5H8BrN
C 0.04 -1.61 2.02
H 0.87 -1.03 -0.46
Br -1.43 -1.60 -1.22
C 0.46 1.90 -1.67
H 0.43 2.41 -0.72
C 0.30 0.58 -1.77
H 0.02 -1.99 3.03
H -0.58 0.30 2.62
C -0.29 -0.34 1.80
H 0.35 0.09 -2.73
H 0.64 2.49 -2.56
C 0.05 -0.32 -0.61
H 0.30 -2.30 1.22
N -0.25 0.33 0.58
H -0.91 1.09 0.48

Structure: C=CN[C@@H](Br)C=C

16
C6H8N2
H 2.26 1.15 0.09
H -1.41 -2.09 1.57
H -2.14 -3.10 0.20
C -0.81 -1.59 -0.38
C 0.44 1.89 -0.73
H 2.24 2.91 -0.46
H -0.89 -1.80 -1.44
N -0.36 0.75 -0.73
H -0.07 2.76 -1.13
H -1.34 0.92 -0.58
C 0.27 -0.26 1.40
H 1.11 -0.67 -0.46
C -1.49 -2.30 0.52
C 1.72 1.98 -0.35
N 0.36 -0.12 2.54
C 0.11 -0.44 -0.06

Structure: C=CN[C@@H](C#N)C=C

27
C9H17N
H 2.64 -0.16 1.02
H -2.21 1.45 0.71
H 0.76 0.55 -2.29
H 2.54 1.19 2.28
N 0.69 -1.23 -0.25
C -1.73 -0.17 -1.51
H -2.16 2.33 -0.81
C 2.04 0.56 1.55
H 0.87 -3.71 2.05
C -0.75 0.71 -0.72
C 0.28 1.31 -1.67
H -1.21 -1.02 -1.96
H -0.21 2.01 -2.36
H 1.37 -0.94 -0.93
H -2.51 -0.56 -0.86
C 1.01 -2.38 0.45
H -2.20 0.41 -2.30
C 0.73 0.66 1.35
H -0.01 -2.11 2.29
C 0.59 -2.74 1.66
H -0.89 2.59 0.38
C -1.55 1.84 -0.06
H 0.16 1.38 1.94
H 1.65 -3.05 -0.12
H -0.88 -0.64 0.92
C -0.07 -0.16 0.37
H 1.05 1.86 -1.13

Structure: C=CN[C@@H](C=C)C(C)(C)C